Torsional profiles, calculated (gas phase, the rest relaxed at each angle, atoms numbered as in the SMILES, hydrogens last, ±0.004 eV)

**CC/C=C/c1ccc(C#N)cc1**

C1-C2-C3-C4 angle (degrees): torsional energy (eV)
- -150: 0.039
- -120: 0.000
- -90: 0.035
- -60: 0.090
- -30: 0.054
- 0: 0.005
- 30: 0.054
- 60: 0.090
- 90: 0.035
- 120: 0.000
- 150: 0.039
- 180: 0.087

**CS(=O)(=O)c1cc(=O)c2ccccc2o1**

C1-S2-C5-C6 angle (degrees): torsional energy (eV)
- -150: 0.054
- -120: 0.000
- -90: 0.040
- -60: 0.128
- -30: 0.149
- 0: 0.128
- 30: 0.149
- 60: 0.128
- 90: 0.040
- 120: 0.000
- 150: 0.054
- 180: 0.134